Conformers, calculated (isolated molecules, atoms numbered as in the SMILES, hydrogens last, from a machine-learned potential, ±0.1 kcal/mol)

**C[C@H](C#C[C@H]1CNCS1)O[C@H]1C[C@]1(/C=N/O)Sc1ccccc1**

conformer: shape | ΔE (kcal/mol)
1: C1-C2-O10-C11 -167°; C2-O10-C11-C12 -166°; C12-C13-C14-N15 -1°; C14-N15-O16-H38 179°; C12-C13-S17-C18 -157° | 0.00
2: C1-C2-O10-C11 172°; C2-O10-C11-C12 -171°; C12-C13-C14-N15 -22°; C14-N15-O16-H38 180°; C12-C13-S17-C18 71° | 1.07
3: C1-C2-O10-C11 -176°; C2-O10-C11-C12 87°; C12-C13-C14-N15 -19°; C14-N15-O16-H38 180°; C12-C13-S17-C18 -144° | 2.39
4: C1-C2-O10-C11 -175°; C2-O10-C11-C12 77°; C12-C13-C14-N15 -25°; C14-N15-O16-H38 -180°; C12-C13-S17-C18 69° | 3.37

**C[C@H](C#C[C@H]1CNCS1)O[C@H]1C[C@]1(/C=N\O)Sc1ccccc1**

1: C1-C2-O10-C11 -166°; C2-O10-C11-C12 -174°; C12-C13-C14-N15 -71°; C14-N15-O16-H38 -180°; C12-C13-S17-C18 -153° | 0.00
2: C1-C2-O10-C11 -171°; C2-O10-C11-C12 -176°; C12-C13-C14-N15 -71°; C14-N15-O16-H38 179°; C12-C13-S17-C18 -162° | 0.21
3: C1-C2-O10-C11 -173°; C2-O10-C11-C12 87°; C12-C13-C14-N15 -76°; C14-N15-O16-H38 -178°; C12-C13-S17-C18 -122° | 0.92
4: C1-C2-O10-C11 -180°; C2-O10-C11-C12 84°; C12-C13-C14-N15 -68°; C14-N15-O16-H38 -178°; C12-C13-S17-C18 -142° | 1.18
5: C1-C2-O10-C11 -113°; C2-O10-C11-C12 -155°; C12-C13-C14-N15 -63°; C14-N15-O16-H38 -179°; C12-C13-S17-C18 -137° | 1.79

**C[C@H](C#C[C@H]1CNCS1)O[C@@H]1C[C@]1(/C=N\O)Sc1ccccc1**

1: C1-C2-O10-C11 -170°; C2-O10-C11-C12 161°; C12-C13-C14-N15 122°; C14-N15-O16-H38 178°; C12-C13-S17-C18 -160° | 0.00
2: C1-C2-O10-C11 -175°; C2-O10-C11-C12 157°; C12-C13-C14-N15 101°; C14-N15-O16-H38 178°; C12-C13-S17-C18 -161° | 0.69

**C[C@H](C#CCCO)O[C@H]1CN[C@](C)(OCC(F)(F)F)[C@@H]1S(C)(=O)=O**

1: C4-C5-C6-O7 -62°; C5-C6-O7-H33 94°; C1-C2-O8-C9 -178°; C2-O8-C9-C10 83°; N11-C12-O14-C15 55°; hydrogen bond O7-H···O24 1.89 Å | 0.00
2: C4-C5-C6-O7 -53°; C5-C6-O7-H33 -51°; C1-C2-O8-C9 -154°; C2-O8-C9-C10 171°; N11-C12-O14-C15 69°; hydrogen bond O7-H···O23 2.05 Å | 3.58
3: C4-C5-C6-O7 -66°; C5-C6-O7-H33 86°; C1-C2-O8-C9 81°; C2-O8-C9-C10 160°; N11-C12-O14-C15 51°; hydrogen bond O7-H···O24 1.99 Å | 3.61
4: C4-C5-C6-O7 179°; C5-C6-O7-H33 74°; C1-C2-O8-C9 -149°; C2-O8-C9-C10 176°; N11-C12-O14-C15 55° | 5.72
5: C4-C5-C6-O7 -180°; C5-C6-O7-H33 179°; C1-C2-O8-C9 -145°; C2-O8-C9-C10 172°; N11-C12-O14-C15 54°; hydrogen bond N11-H···O23 2.29 Å | 6.61

**C[C@H](C#CCCO)O[C@H]1CN[C@@](C)(OCC(F)(F)F)[C@H]1S(C)(=O)=O**

1: C4-C5-C6-O7 66°; C5-C6-O7-H33 -103°; C1-C2-O8-C9 -167°; C2-O8-C9-C10 93°; N11-C12-O14-C15 -24°; hydrogen bond O7-H···O23 1.87 Å | 0.00
2: C4-C5-C6-O7 -62°; C5-C6-O7-H33 58°; C1-C2-O8-C9 -168°; C2-O8-C9-C10 99°; N11-C12-O14-C15 1° | 3.59
3: C4-C5-C6-O7 61°; C5-C6-O7-H33 -63°; C1-C2-O8-C9 -74°; C2-O8-C9-C10 127°; N11-C12-O14-C15 -58° | 4.11
4: C4-C5-C6-O7 -180°; C5-C6-O7-H33 -180°; C1-C2-O8-C9 -77°; C2-O8-C9-C10 129°; N11-C12-O14-C15 -54° | 6.33
5: C4-C5-C6-O7 178°; C5-C6-O7-H33 72°; C1-C2-O8-C9 -76°; C2-O8-C9-C10 125°; N11-C12-O14-C15 24° | 7.08

**C[C@H](C#CN1CO[C@H]2COCCCN[C@H]2C1)c1cnns1**

conformer: shape; ΔE (kcal/mol)
1: C1-C2-C17-C18 -91°; 0.00
2: C1-C2-C17-C18 122°; 0.00
3: C1-C2-C17-C18 49°; 1.02
4: C1-C2-C17-C18 -83°; 5.67
5: C1-C2-C17-C18 -82°; 6.41